**Deprotonation enthalpies (calculated, isolated molecules, 298.15 K, ±2 kJ/mol)**

**CS(=O)(=O)N1CCN(c2ccccc2)CC1**

| ion formed | atom | deprotonation enthalpy (kJ/mol) |
| --- | --- | --- |
| [CH2-]S(=O)(=O)N1CCN(c2ccccc2)CC1 | C | 1515.9 |

**CS(=O)(=O)N1CCNCC1**

| ion formed | atom | deprotonation enthalpy (kJ/mol) |
| --- | --- | --- |
| [CH2-]S(=O)(=O)N1CCNCC1 | C | 1528.1 |
| CS(=O)(=O)N1CC[N-]CC1 | N | 1581.5 |